## Conformers (calculated, isolated molecules, atoms numbered as in the SMILES, hydrogens last, ±0.4 kJ/mol)

### C[Si](C)(C)COC(=O)OCCCl

conformer	shape	energy above the lowest (kJ/mol)
1	C1-Si2-C5-O6 179°; Si2-C5-O6-C7 177°; C5-O6-C7-O8 -1°; O6-C7-O9-C10 179°; C7-O9-C10-C11 81°	0.00
2	C1-Si2-C5-O6 175°; Si2-C5-O6-C7 -93°; C5-O6-C7-O8 -4°; O6-C7-O9-C10 -180°; C7-O9-C10-C11 80°	0.29
3	C1-Si2-C5-O6 59°; Si2-C5-O6-C7 180°; C5-O6-C7-O8 0°; O6-C7-O9-C10 180°; C7-O9-C10-C11 -77°	0.84
4	C1-Si2-C5-O6 -60°; Si2-C5-O6-C7 180°; C5-O6-C7-O8 0°; O6-C7-O9-C10 180°; C7-O9-C10-C11 180°	2.12
5	C1-Si2-C5-O6 -64°; Si2-C5-O6-C7 -95°; C5-O6-C7-O8 -2°; O6-C7-O9-C10 179°; C7-O9-C10-C11 -77°	2.24

### C[Si](C)(C)COC(=O)OCCN

conformer	shape	energy above the lowest (kJ/mol)
1	C1-Si2-C5-O6 -59°; Si2-C5-O6-C7 -174°; C5-O6-C7-O8 1°; O6-C7-O9-C10 179°; C7-O9-C10-C11 -176°	0.00
2	C1-Si2-C5-O6 60°; Si2-C5-O6-C7 179°; C5-O6-C7-O8 0°; O6-C7-O9-C10 180°; C7-O9-C10-C11 -178°	0.46
3	C1-Si2-C5-O6 -66°; Si2-C5-O6-C7 -95°; C5-O6-C7-O8 -3°; O6-C7-O9-C10 178°; C7-O9-C10-C11 -178°	0.88
4	C1-Si2-C5-O6 180°; Si2-C5-O6-C7 -94°; C5-O6-C7-O8 -1°; O6-C7-O9-C10 -180°; C7-O9-C10-C11 -179°	1.69
5	C1-Si2-C5-O6 178°; Si2-C5-O6-C7 -93°; C5-O6-C7-O8 -3°; O6-C7-O9-C10 178°; C7-O9-C10-C11 -84°	2.58

### C[Si](C)(C)COC(=O)OCN

conformer	shape	energy above the lowest (kJ/mol)
1	C1-Si2-C5-O6 64°; Si2-C5-O6-C7 94°; C5-O6-C7-O8 2°; O6-C7-O9-C10 -179°; C7-O9-C10-N11 71°	0.00
2	C1-Si2-C5-O6 60°; Si2-C5-O6-C7 -180°; C5-O6-C7-O8 0°; O6-C7-O9-C10 -180°; C7-O9-C10-N11 -180°	6.05
3	C1-Si2-C5-O6 -13°; Si2-C5-O6-C7 -67°; C5-O6-C7-O8 0°; O6-C7-O9-C10 180°; C7-O9-C10-N11 -179°	7.48
4	C1-Si2-C5-O6 179°; Si2-C5-O6-C7 179°; C5-O6-C7-O8 1°; O6-C7-O9-C10 -2°; C7-O9-C10-N11 -74°	13.66
5	C1-Si2-C5-O6 -180°; Si2-C5-O6-C7 93°; C5-O6-C7-O8 2°; O6-C7-O9-C10 -1°; C7-O9-C10-N11 180°	18.31

### C[Si](C)(C)COC(=O)OC[N+](=O)[O-]

conformer	shape	energy above the lowest (kJ/mol)
1	C1-Si2-C5-O6 -63°; Si2-C5-O6-C7 92°; C5-O6-C7-O8 3°; O6-C7-O9-C10 174°; C7-O9-C10-N11 -79°	0.00
2	C1-Si2-C5-O6 58°; Si2-C5-O6-C7 -94°; C5-O6-C7-O8 -2°; O6-C7-O9-C10 -176°; C7-O9-C10-N11 79°	0.06
3	C1-Si2-C5-O6 60°; Si2-C5-O6-C7 178°; C5-O6-C7-O8 -1°; O6-C7-O9-C10 -175°; C7-O9-C10-N11 79°	2.34
4	C1-Si2-C5-O6 -65°; Si2-C5-O6-C7 -95°; C5-O6-C7-O8 -1°; O6-C7-O9-C10 175°; C7-O9-C10-N11 -78°	3.63

### C[Si](C)(C)COC(=O)OCc1ccc(Cl)cc1

conformer	shape	energy above the lowest (kJ/mol)
1	C1-Si2-C5-O6 110°; Si2-C5-O6-C7 -66°; C5-O6-C7-O8 -3°; O6-C7-O9-C10 -170°; C7-O9-C10-C11 74°	0.00
2	C1-Si2-C5-O6 71°; Si2-C5-O6-C7 91°; C5-O6-C7-O8 6°; O6-C7-O9-C10 171°; C7-O9-C10-C11 -75°	0.13
3	C1-Si2-C5-O6 179°; Si2-C5-O6-C7 -177°; C5-O6-C7-O8 0°; O6-C7-O9-C10 177°; C7-O9-C10-C11 -81°	2.82
4	C1-Si2-C5-O6 177°; Si2-C5-O6-C7 -94°; C5-O6-C7-O8 -2°; O6-C7-O9-C10 176°; C7-O9-C10-C11 -81°	4.09

### Cc1ccc(COC(=O)OCCCO)cc1

conformer	shape	energy above the lowest (kJ/mol)
1	C4-C5-C6-O7 -79°; C5-C6-O7-C8 -83°; C6-O7-C8-O9 -5°; O7-C8-O10-C11 -178°; C8-O10-C11-C12 177°	0.00
2	C4-C5-C6-O7 -84°; C5-C6-O7-C8 -85°; C6-O7-C8-O9 -4°; O7-C8-O10-C11 -179°; C8-O10-C11-C12 179°	0.04
3	C4-C5-C6-O7 -76°; C5-C6-O7-C8 -82°; C6-O7-C8-O9 -3°; O7-C8-O10-C11 178°; C8-O10-C11-C12 -176°	0.31
4	C4-C5-C6-O7 -81°; C5-C6-O7-C8 -83°; C6-O7-C8-O9 -4°; O7-C8-O10-C11 179°; C8-O10-C11-C12 -81°	1.74
5	C4-C5-C6-O7 -89°; C5-C6-O7-C8 -180°; C6-O7-C8-O9 0°; O7-C8-O10-C11 179°; C8-O10-C11-C12 179°	3.53